Enthalpies of homolysis (calculated, gas phase, 298.15 K, ±1.9 kJ/mol)

C=CCC#N:

bond,radicals formed,enthalpy of homolysis (kJ/mol)
C-H,[CH]=CCC#N + [H] (hydrogen atom),470
C-H,C=[C]CC#N + [H] (hydrogen atom),460
C-C,[CH2]C=C (allyl radical) + [C]#N,443
C-C,[CH]=C (vinyl radical) + [CH2]C#N,392
C-H,C=C[CH]C#N + [H] (hydrogen atom),342

CSC1CCCCC1 (methylthiocyclohexane):

bond,radicals formed,enthalpy of homolysis (kJ/mol)
C-H,CSC1CC[CH]CC1 + [H] (hydrogen atom),415
C-H,CSC1C[CH]CCC1 + [H] (hydrogen atom),414
C-H,CSC1[CH]CCCC1 + [H] (hydrogen atom),414
C-H,[CH2]SC1CCCCC1 + [H] (hydrogen atom),390
C-H,CS[C]1CCCCC1 + [H] (hydrogen atom),387
C-S,[CH3] (methyl radical) + [S]C1CCCCC1,308
C-S,C[S] + [CH]1CCCCC1,304

C#CC1CC(O)CO1:

bond,radicals formed,enthalpy of homolysis (kJ/mol)
C-H,[C]#CC1CC(O)CO1 + [H] (hydrogen atom),555
C-C,[C]#C + OC1C[CH]OC1,492
O-H,C#CC1CC([O])CO1 + [H] (hydrogen atom),445
C-H,C#CC1[CH]C(O)CO1 + [H] (hydrogen atom),421
C-H,C#CC1C[C](O)CO1 + [H] (hydrogen atom),405
C-O,C#CC1C[CH]CO1 + [OH] (hydroxyl radical),395
C-H,C#CC1CC(O)[CH]O1 + [H] (hydrogen atom),392
C-H,C#C[C]1CC(O)CO1 + [H] (hydrogen atom),350

O=CCC(Br)C(F)F:

bond,radicals formed,enthalpy of homolysis (kJ/mol)
C-F,O=CCC(Br)[CH]F + [F] (fluorine atom),490
C-H,O=CCC(Br)[C](F)F + [H] (hydrogen atom),420
C-H,O=CC[C](Br)C(F)F + [H] (hydrogen atom),413
C-C,O=CC[CH]Br + F[CH]F,386
C-H,O=C[CH]C(Br)C(F)F + [H] (hydrogen atom),383
C-H,O=[C]CC(Br)C(F)F + [H] (hydrogen atom),378
C-C,[CH2]C=O + FC(F)[CH]Br,347
C-C,[CH]=O (formyl radical) + [CH2]C(Br)C(F)F,342
C-Br,O=CC[CH]C(F)F + [Br] (bromine atom),287